Geometry, calculated (isolated molecules, Å, at the energy minimum)

CC(F)(F)c1cncc(/C(=N\OCO)OC(F)(F)F)c1Cl, C10H8ClF5N2O3

29
CC(F)(F)c1cncc(/C(=N\OCO)OC(F)(F)F)c1Cl C10H8ClF5N2O3
H 3.2381 0.1031 -2.7903
F -0.5961 1.0223 3.7980
C -1.0419 0.0776 1.1914
F 3.5193 -2.1110 -0.3931
C -1.2357 -0.1090 3.5481
C -2.5677 2.9060 0.0657
H -2.4743 3.4038 -0.8932
F -2.5390 0.1138 3.6389
O -1.7313 1.7619 -0.0482
N -1.6952 1.1658 1.2103
H -2.3227 -0.9519 -0.9127
C 2.9355 -1.5529 -1.4895
O -3.8996 2.5732 0.2459
O -0.8822 -0.6491 2.3446
C -1.2503 -1.0743 -0.9909
Cl 1.9669 -0.0512 1.1018
C 0.5329 -1.8339 -2.1733
H 4.7144 -0.5448 -2.0423
F 3.0899 -2.4668 -2.4918
H 3.5902 0.4422 -1.0844
C 1.4542 -1.3740 -1.2337
F -0.8996 -0.9971 4.4632
C 3.6691 -0.2970 -1.8759
C 0.9460 -0.7229 -0.1105
N -0.7896 -1.6927 -2.0723
H -4.0032 2.2579 1.1473
H -2.1890 3.5243 0.8799
H 0.8927 -2.3415 -3.0560
C -0.4318 -0.5816 0.0229

Rotational constants (GHz): 0.424, 0.178, 0.147

C=CCO[C@H](NC)Nc1cccc(NC(F)F)c1, C12H17F2N3O

35
C=CCO[C@H](NC)Nc1cccc(NC(F)F)c1 C12H17F2N3O
C -0.6375 0.4452 1.1270
C -0.7439 1.0656 2.3726
H -0.8047 -0.6868 -3.3859
O 0.6046 -0.9968 -1.1130
C 1.4530 0.2969 3.0984
N -1.4062 0.2436 -1.1812
H -0.9975 -3.4806 -2.5164
H 0.8463 0.9548 -1.7419
F 1.5380 -1.0645 3.0717
H 1.4444 -0.2707 -2.8629
C 3.1540 -0.6297 -0.1661
H 0.5312 -2.7587 -3.0281
N -1.1106 -1.4129 -2.7505
H -3.4136 3.0448 1.7728
C -1.5195 0.7892 0.1010
H -0.8212 -2.9066 -4.1713
H -2.2529 0.3245 -1.7211
C -0.7820 -1.0346 -1.4081
C -2.5254 1.7310 0.3418
H 0.0726 1.2416 4.2527
H -1.8210 2.4838 3.5793
C -1.7458 2.0037 2.6131
C -0.5549 -2.7034 -3.1373
H 0.1194 -0.3027 0.9523
C 2.7147 0.0882 -1.1976
H 4.1568 -0.4925 0.2113
C 1.3513 -0.0141 -1.7993
H 2.5278 -1.3684 0.3123
H -1.1453 -1.8116 -0.7283
H -3.2165 1.9928 -0.4484
N 0.1510 0.7304 3.3913
C -2.6326 2.3197 1.5921
H 1.8299 0.6528 2.1398
F 2.2725 0.7072 4.0944
H 3.3637 0.8189 -1.6668

Rotational constants (GHz): 0.499, 0.303, 0.214

CC(=O)Nc1csnc1/C=N/[C@H]1CC[C@]23CCS[C@H]2CC[C@@H]13, C16H21N3OS2

43
CC(=O)Nc1csnc1/C=N/[C@H]1CC[C@]23CCS[C@H]2CC[C@@H]13 C16H21N3OS2
H 0.2936 1.5700 -3.0341
C -0.4179 -1.2274 -1.6597
H -1.3250 -2.3729 -0.0529
H -2.0031 -2.7522 -1.6229
C 1.7958 -1.7528 -1.1739
C -0.9635 0.1750 -1.9055
N 0.7211 -1.2072 -0.7559
C -1.3097 0.6592 0.6253
H -0.4297 1.2996 0.5491
C 3.2083 -1.2277 0.9249
H -3.1401 0.6692 1.7945
C -1.3187 2.5234 -1.8658
H -1.9497 1.8604 2.3339
N 4.0699 -2.4064 -0.8976
C 2.3144 0.0474 2.8074
S 5.3173 -2.3294 0.1523
H -0.9817 3.3765 -1.2810
C 3.0173 -1.7920 -0.3754
H -3.4481 -0.8498 -1.6046
C -2.7423 -0.8590 -0.7724
C -1.6439 -1.9360 -0.9987
C -2.3692 1.3632 1.4617
H -1.6032 0.0748 -2.7929
N 2.1881 -0.5501 1.5817
H -1.6515 2.9039 -2.8310
H 1.8717 -2.2254 -2.1569
H 0.2124 0.0824 3.2780
S -3.1066 2.6144 0.3638
C -1.9352 0.4356 -0.7589
C -2.5083 1.7994 -1.1517
H -3.3080 -1.0400 0.1411
O 3.3470 0.0175 3.4502
C 1.0707 0.7527 3.2885
H -3.3526 1.6888 -1.8311
H 1.2465 1.1087 4.2975
H -0.1377 -1.7197 -2.5973
H 1.3167 -0.5026 1.0648
H -1.0045 -0.2812 1.0846
C -0.1911 1.4701 -2.0643
C 4.4913 -1.4618 1.3573
H 4.9335 -1.1612 2.2893
H 0.5814 1.5635 -1.3017
H 0.8443 1.5990 2.6407

Rotational constants (GHz): 0.431, 0.145, 0.122

C#C[C@H]1CNCS1, C5H7NS

14
C#C[C@H]1CNCS1 C5H7NS
H 0.6358 -2.0014 0.0971
H -1.0875 0.3437 -2.4080
C -0.4653 0.7982 -1.6411
S 1.0738 -0.2373 -1.4766
H -0.1916 1.8064 -1.9352
H 2.2992 0.5709 3.0223
H -1.5522 -1.2469 -0.4537
C -0.9962 -0.5475 0.1710
C 1.7900 0.1429 2.1949
C 0.5032 -0.9211 0.1192
H -1.3762 -0.5919 1.1888
N -1.1523 0.7862 -0.3770
C 1.2305 -0.3503 1.2473
H -0.7112 1.4482 0.2511

Rotational constants (GHz): 3.526, 1.930, 1.543

CC(=O)CC1=CCC[C@H]1C#N, C9H11NO

22
CC(=O)CC1=CCC[C@H]1C#N C9H11NO
C -2.1616 1.4657 0.9714
H -2.0200 2.5220 0.7291
H 1.7635 -1.7332 -3.0440
C 0.1171 -0.8593 -1.0152
H -0.8860 1.7836 2.7491
N 1.2394 -1.5637 2.4282
C 0.7067 -0.6634 1.9336
C -1.1773 0.9988 2.0555
H 3.1731 -0.7019 -2.6739
C -1.7905 0.6080 -0.2065
H 0.3101 -1.8384 -0.5657
C 0.0234 0.4431 1.2639
H 0.7708 1.2160 1.0689
O 1.7826 0.8423 -1.2328
H -3.1992 1.3431 1.2791
H -0.4948 -1.0427 -1.9016
H -1.6248 0.1870 2.6272
H -2.4032 0.5171 -1.0928
C -0.5994 0.0273 -0.0582
C 2.3294 -1.2396 -2.2544
H 2.6906 -2.0169 -1.5799
C 1.4502 -0.2950 -1.4810

Rotational constants (GHz): 1.630, 0.843, 0.651

CC(=O)Nc1c(O)c(N)cc2c(Br)noc12, C9H8BrN3O3

24
CC(=O)Nc1c(O)c(N)cc2c(Br)noc12 C9H8BrN3O3
H 2.9935 1.8310 2.2304
H 3.0645 3.2452 1.1611
C -0.8750 -2.1567 0.0199
C -0.5447 0.4002 -0.9895
N 1.2319 0.7853 0.7396
O 0.6806 -1.8361 1.6213
H -1.8724 0.8174 -3.0469
N -2.2654 -0.0000 -2.6108
H -2.5811 -0.6892 -3.2706
C -1.6603 -1.7797 -1.0762
H 1.9902 3.2608 2.5522
H -2.3780 -2.4573 -1.5161
N 0.2116 -3.1591 1.7622
C 1.2837 2.1279 0.9173
Br -1.5737 -4.9365 0.6578
H 1.8904 0.2378 1.2691
H -0.1141 2.2491 -0.9497
C 0.0173 -1.2723 0.5828
O 0.4797 2.9053 0.4118
C 2.4121 2.6284 1.7752
O -0.4309 1.5881 -1.6114
C -1.4959 -0.4997 -1.5678
C -0.6857 -3.3146 0.8298
C 0.2217 0.0248 0.1083

Rotational constants (GHz): 0.803, 0.215, 0.171